**Enthalpies of isomers (computed, isolated molecules, 298.15 K)**

C9H12S (±0.2 kcal/mol):

isomer              ΔH relative to the lowest isomer listed (kcal/mol)
C=C/C=C/C=C/C=C\SC  0.0
C=C/C=C/C=C/C=C/SC  0.2
C=C/C=C/C=C\C=C/SC  1.5
C=C/C=C/C=C\C=C\SC  1.6

C14H28Si (±0.2 kcal/mol):

isomer                               ΔH relative to the lowest isomer listed (kcal/mol)
C[Si](C)(C)[C@@]12CCCCC[C@@H]1CCCC2  0.0
C[Si](C)(C)[C@@]12CCCCC[C@H]1CCCC2   1.0

C10H13NO3 (±0.6 kcal/mol):

isomer                        ΔH relative to the lowest isomer listed (kcal/mol)
COc1ccc([C@@H](CN)C(=O)O)cc1  0.0
CC(C)(C)c1cc(C=O)oc1C(N)=O    2.4
CN(C)COc1cccc(C(=O)O)c1       4.8
COc1cccc(C(=O)NCCO)c1         6.1
COC(=O)CNc1cccc(CO)c1         6.2
CN(C)C(=O)CCC(=O)c1ccco1      15.1

C9H15NO4S2 (±0.7 kcal/mol):

isomer                                                    ΔH relative to the lowest isomer listed (kcal/mol)
CC(=O)N[C@@]1(C(C)=O)CC[C@H](S(C)(=O)=O)S1                0.0
CS(=O)(=O)[C@@H]1C[C@@H]2C[C@@H]2[C@@](N)(C=O)[C@@]1(O)S  40.5

C4H5BrO (±0.16 kcal/mol):

isomer       ΔH relative to the lowest isomer listed (kcal/mol)
O=CC/C=C\Br  0.0
O=CC/C=C/Br  1.5

C18H29N5O (±1 kcal/mol):

isomer                                                         ΔH relative to the lowest isomer listed (kcal/mol)
CN(C)[C@@H]1CN[C@H]2CCC[C@]2(C(=O)Nc2n[nH]c3c2CCCC3)C1         0.0
CN(C)[C@H]1[C@@H](NC(=O)c2cccnn2)CC[C@@H]1N(C)C1CCCC1          28.9
OC[C@@H]1[C@@H](/C=C\c2cn[nH]c2)CC[C@H]2CNCN[C@H]3NCCC[C@]231  32.0

C12H20N2O (±0.7 kcal/mol):

isomer                                       ΔH relative to the lowest isomer listed (kcal/mol)
CN[C@@]1(O)CC[C@@H]2CCCC[C@H]2[C@@H]1C#N     0.0
CC(C)(C)CO[C@@H](N)c1ccccc1N                 3.7
CC(C)[C@@H]1C[C@@H](O)N[C@@H]2CCC[C@@]21C#N  8.3
COc1cc(N(C)C)cc(C(C)(C)C)n1                  14.2
CC(C)[C@@H]1Oc2c[nH]cc2CC[C@]1(C)N           18.9

C10H18O2 (±0.5 kcal/mol):

isomer                           ΔH relative to the lowest isomer listed (kcal/mol)
CC[C@@H]1CCCC[C@H]1OC(C)=O       0.0
OCC[C@H]1CC[C@H]([C@@H]2CO2)CC1  45.3
OCCCO[C@@H]1CC[C@H]2CC[C@H]21    45.8